Computed bond strengths (isolated molecules, 298.15 K, some bonds left out, ±0.02 eV):

CN=C(Cl)Cc1ccc(F)cc1:

bond: radicals formed, bond dissociation enthalpy (eV)
- C-F: CN=C(Cl)Cc1cc[c]cc1 + [F] (fluorine atom), 5.491
- C-H: CN=C(Cl)Cc1c[c]c(F)cc1 + [H] (hydrogen atom), 4.998
- C-H: CN=C(Cl)Cc1[c]cc(F)cc1 + [H] (hydrogen atom), 4.914
- C-C: [CH2]C(Cl)=NC + Fc1cc[c]cc1, 4.120
- C-H: [CH2]N=C(Cl)Cc1ccc(F)cc1 + [H] (hydrogen atom), 3.860
- C-Cl: CN=[C]Cc1ccc(F)cc1 + [Cl] (chlorine atom), 3.809
- C-H: CN=C(Cl)[CH]c1ccc(F)cc1 + [H] (hydrogen atom), 3.607
- C-C: CN=[C]Cl + [CH2]c1ccc(F)cc1, 3.525
- C-N: [CH3] (methyl radical) + [N]=C(Cl)Cc1ccc(F)cc1, 3.473

CN=C(Cl)Cc1cccs1:

- C-H: CN=C(Cl)Cc1cc[c]s1 + [H] (hydrogen atom), 5.101
- C-H: CN=C(Cl)Cc1[c]ccs1 + [H] (hydrogen atom), 5.015
- C-H: CN=C(Cl)Cc1c[c]cs1 + [H] (hydrogen atom), 5.009
- C-C: [CH2]C(Cl)=NC + [c]1cccs1, 4.283
- C-H: [CH2]N=C(Cl)Cc1cccs1 + [H] (hydrogen atom), 3.864
- C-Cl: CN=[C]Cc1cccs1 + [Cl] (chlorine atom), 3.808
- C-N: [CH3] (methyl radical) + [N]=C(Cl)Cc1cccs1, 3.479
- C-H: CN=C(Cl)[CH]c1cccs1 + [H] (hydrogen atom), 3.406
- C-C: CN=[C]Cl + [CH2]c1cccs1, 3.381

CN=C(F)CCCl:

- C-F: CN=[C]CCCl + [F] (fluorine atom), 5.136
- C-H: CN=C(F)C[CH]Cl + [H] (hydrogen atom), 4.271
- C-C: CN=[C]F + [CH2]CCl, 4.192
- C-H: CN=C(F)[CH]CCl + [H] (hydrogen atom), 3.955
- C-H: [CH2]N=C(F)CCCl + [H] (hydrogen atom), 3.938
- C-N: [CH3] (methyl radical) + [N]=C(F)CCCl, 3.656
- C-Cl: [CH2]CC(F)=NC + [Cl] (chlorine atom), 3.640
- C-C: [CH2]C(F)=NC + [CH2]Cl, 3.458

CN=C(N)CF:

- C-F: [CH2]C(N)=NC + [F] (fluorine atom), 4.544
- C-N: CN=[C]CF + [NH2] (amino radical), 4.240
- C-H: CN=C(N)[CH]F + [H] (hydrogen atom), 3.990
- C-C: CN=[C]N + [CH2]F, 3.979
- C-H: [CH2]N=C(N)CF + [H] (hydrogen atom), 3.835
- C-N: [CH3] (methyl radical) + [N]=C(N)CF, 3.463

CN=C(N)CO:

- O-H: CN=C(N)C[O] + [H] (hydrogen atom), 4.610
- N-H: CN=C([NH])CO + [H] (hydrogen atom), 4.304
- C-N: CN=[C]CO + [NH2] (amino radical), 4.247
- C-H: [CH2]N=C(N)CO + [H] (hydrogen atom), 3.921
- C-C: CN=[C]N + [CH2]O, 3.897
- C-O: [CH2]C(N)=NC + [OH] (hydroxyl radical), 3.878
- C-H: CN=C(N)[CH]O + [H] (hydrogen atom), 3.661
- C-N: [CH3] (methyl radical) + [N]=C(N)CO, 3.541

CN=C(N)COc1ccccc1:

- C-H: CN=C(N)COc1cc[c]cc1 + [H] (hydrogen atom), 4.926
- C-H: CN=C(N)COc1[c]cccc1 + [H] (hydrogen atom), 4.921
- C-H: CN=C(N)COc1c[c]ccc1 + [H] (hydrogen atom), 4.877
- C-O: CN=C(N)C[O] + [c]1ccccc1 (phenyl radical), 4.396
- C-N: CN=[C]COc1ccccc1 + [NH2] (amino radical), 4.291
- N-H: CN=C([NH])COc1ccccc1 + [H] (hydrogen atom), 4.290
- C-C: CN=[C]N + [CH2]Oc1ccccc1, 3.884
- C-H: CN=C(N)[CH]Oc1ccccc1 + [H] (hydrogen atom), 3.879
- C-H: [CH2]N=C(N)COc1ccccc1 + [H] (hydrogen atom), 3.836
- C-N: [CH3] (methyl radical) + [N]=C(N)COc1ccccc1, 3.458
- C-O: [CH2]C(N)=NC + [O]c1ccccc1 (phenoxy radical), 2.635

CN=C(O)CCO:

- O-H: CN=C(O)CC[O] + [H] (hydrogen atom), 4.623
- C-O: CN=[C]CCO + [OH] (hydroxyl radical), 4.520
- C-O: [CH2]CC(O)=NC + [OH] (hydroxyl radical), 4.201
- C-C: CN=[C]O + [CH2]CO, 4.178
- C-H: CN=C(O)C[CH]O + [H] (hydrogen atom), 4.098
- O-H: CN=C([O])CCO + [H] (hydrogen atom), 4.055
- C-H: CN=C(O)[CH]CO + [H] (hydrogen atom), 4.040
- C-H: [CH2]N=C(O)CCO + [H] (hydrogen atom), 3.879
- C-N: [CH3] (methyl radical) + [N]=C(O)CCO, 3.519
- C-C: [CH2]C(O)=NC + [CH2]O, 3.507

CN=C(S)CC1CO1:

- C-H: CN=C(S)CC1[CH]O1 + [H] (hydrogen atom), 4.516
- C-H: CN=C(S)C[C]1CO1 + [H] (hydrogen atom), 4.463
- C-H: CN=C(S)[CH]C1CO1 + [H] (hydrogen atom), 3.940
- C-C: [CH2]C(S)=NC + [CH]1CO1, 3.859
- S-H: CN=C([S])CC1CO1 + [H] (hydrogen atom), 3.828
- C-H: [CH2]N=C(S)CC1CO1 + [H] (hydrogen atom), 3.815
- C-C: CN=[C]S + [CH2]C1CO1, 3.742
- C-S: CN=[C]CC1CO1 + [SH] (sulfanyl radical), 3.385
- C-N: [CH3] (methyl radical) + [N]=C(S)CC1CO1, 3.363